**Conformers, calculated (isolated molecules, atoms numbered as in the SMILES, hydrogens last, ±0.4 kJ/mol)**

CN[C@@]1(/N=C/CC(C)(C)c2cnon2)CCCSC1

{"conformer": "1", "shape": "C1-N2-C3-N4 -68°; N2-C3-N4-C5 110°; N4-C5-C6-C7 -84°; C5-C6-C7-C8 74°; C6-C7-C10-C11 125°; N2 on C3 equatorial; N4 on C3 axial", "delta_e_kj_per_mol": 0.00}
{"conformer": "2", "shape": "C1-N2-C3-N4 -71°; N2-C3-N4-C5 102°; N4-C5-C6-C7 105°; C5-C6-C7-C8 -174°; C6-C7-C10-C11 -39°; N2 on C3 equatorial; N4 on C3 axial", "delta_e_kj_per_mol": 2.57}
{"conformer": "3", "shape": "C1-N2-C3-N4 -60°; N2-C3-N4-C5 -117°; N4-C5-C6-C7 89°; C5-C6-C7-C8 165°; C6-C7-C10-C11 60°; N2 on C3 equatorial; N4 on C3 axial", "delta_e_kj_per_mol": 10.83}
{"conformer": "4", "shape": "C1-N2-C3-N4 -58°; N2-C3-N4-C5 -105°; N4-C5-C6-C7 -104°; C5-C6-C7-C8 66°; C6-C7-C10-C11 -68°; N2 on C3 equatorial; N4 on C3 axial", "delta_e_kj_per_mol": 11.35}
{"conformer": "5", "shape": "C1-N2-C3-N4 73°; N2-C3-N4-C5 22°; N4-C5-C6-C7 3°; C5-C6-C7-C8 -62°; C6-C7-C10-C11 179°; N2 on C3 equatorial; N4 on C3 axial", "delta_e_kj_per_mol": 14.23}

CN[C@@]1(/N=C\CC(C)(C)c2cnon2)CCCSC1

{"conformer": "1", "shape": "C1-N2-C3-N4 62°; N2-C3-N4-C5 45°; N4-C5-C6-C7 135°; C5-C6-C7-C8 -57°; C6-C7-C10-C11 -154°; N2 on C3 equatorial; N4 on C3 axial", "delta_e_kj_per_mol": 0.00}
{"conformer": "2", "shape": "C1-N2-C3-N4 -58°; N2-C3-N4-C5 -178°; N4-C5-C6-C7 138°; C5-C6-C7-C8 -59°; C6-C7-C10-C11 -159°", "delta_e_kj_per_mol": 6.46}
{"conformer": "3", "shape": "C1-N2-C3-N4 -58°; N2-C3-N4-C5 -180°; N4-C5-C6-C7 152°; C5-C6-C7-C8 -176°; C6-C7-C10-C11 156°", "delta_e_kj_per_mol": 8.12}
{"conformer": "4", "shape": "C1-N2-C3-N4 61°; N2-C3-N4-C5 172°; N4-C5-C6-C7 131°; C5-C6-C7-C8 -60°; C6-C7-C10-C11 -130°", "delta_e_kj_per_mol": 12.21}
{"conformer": "5", "shape": "C1-N2-C3-N4 62°; N2-C3-N4-C5 -180°; N4-C5-C6-C7 -141°; C5-C6-C7-C8 57°; C6-C7-C10-C11 161°", "delta_e_kj_per_mol": 12.85}

CN[C@@]1(/N=C/N2CCCO[C@@H]2C(C)(C)C)CN(CN)[C@H]1S(N)(=O)=O

{"conformer": "1", "shape": "C1-N2-C3-N4 -59°; N2-C3-N4-C5 -93°; N4-C5-N6-C7 8°; O10-C11-C12-C13 -70°; C16-N17-C18-N19 -55°; hydrogen bond N22-H···N2 2.13 Å", "delta_e_kj_per_mol": 0.00}
{"conformer": "2", "shape": "C1-N2-C3-N4 -62°; N2-C3-N4-C5 173°; N4-C5-N6-C7 9°; O10-C11-C12-C13 160°; C16-N17-C18-N19 178°; hydrogen bond N22-H···N2 2.18 Å", "delta_e_kj_per_mol": 7.46}
{"conformer": "3", "shape": "C1-N2-C3-N4 -64°; N2-C3-N4-C5 100°; N4-C5-N6-C7 -170°; O10-C11-C12-C13 161°; C16-N17-C18-N19 172°; hydrogen bond N2-H···O24 2.29 Å; hydrogen bond N19-H···O23 2.26 Å", "delta_e_kj_per_mol": 12.85}
{"conformer": "4", "shape": "C1-N2-C3-N4 36°; N2-C3-N4-C5 178°; N4-C5-N6-C7 7°; O10-C11-C12-C13 -80°; C16-N17-C18-N19 175°; hydrogen bond N19-H···O23 2.29 Å; hydrogen bond N22-H···N2 2.11 Å", "delta_e_kj_per_mol": 17.26}
{"conformer": "5", "shape": "C1-N2-C3-N4 -67°; N2-C3-N4-C5 -36°; N4-C5-N6-C7 -10°; O10-C11-C12-C13 71°; C16-N17-C18-N19 -63°; hydrogen bond N2-H···O23 2.24 Å", "delta_e_kj_per_mol": 29.66}

CN[C@@]1(/N=N/c2c(CO)cccc2[C@@H](C)OC)[C@@H](F)CCC[C@@H]1S

{"conformer": "1", "shape": "C1-N2-C3-N4 69°; N2-C3-N4-N5 11°; N4-N5-C6-C7 -45°; C6-C7-C8-O9 84°; C7-C8-O9-H31 -63°; N2 on C3 axial; N4 on C3 equatorial; F19 on C18 equatorial; S24 on C23 axial; hydrogen bond O9-H···N4 2.09 Å", "delta_e_kj_per_mol": 0.00}
{"conformer": "2", "shape": "C1-N2-C3-N4 61°; N2-C3-N4-N5 137°; N4-N5-C6-C7 145°; C6-C7-C8-O9 -175°; C7-C8-O9-H31 74°; N2 on C3 axial; N4 on C3 equatorial; F19 on C18 equatorial; S24 on C23 axial", "delta_e_kj_per_mol": 10.01}
{"conformer": "3", "shape": "C1-N2-C3-N4 -64°; N2-C3-N4-N5 135°; N4-N5-C6-C7 146°; C6-C7-C8-O9 -69°; C7-C8-O9-H31 -176°; N2 on C3 equatorial; N4 on C3 axial; F19 on C18 axial; S24 on C23 equatorial", "delta_e_kj_per_mol": 14.09}
{"conformer": "4", "shape": "C1-N2-C3-N4 72°; N2-C3-N4-N5 -85°; N4-N5-C6-C7 140°; C6-C7-C8-O9 164°; C7-C8-O9-H31 -69°; N2 on C3 axial; N4 on C3 equatorial; F19 on C18 equatorial; S24 on C23 axial", "delta_e_kj_per_mol": 23.45}
{"conformer": "5", "shape": "C1-N2-C3-N4 59°; N2-C3-N4-N5 118°; N4-N5-C6-C7 75°; C6-C7-C8-O9 66°; C7-C8-O9-H31 -64°", "delta_e_kj_per_mol": 25.80}